# Isomers (computed, isolated molecules, 298.15 K)

## C13H13FN4O2 (±0.9 kcal/mol)

isomer,relative enthalpy (kcal/mol)
NNC[C@@H](c1ccccc1)c1cc([N+](=O)[O-])cc(F)n1,72.3
CC(C)c1cc2c(F)nccc2nc1/C=N/OC(N)=O,0.0

## C6H9FS (±0.18 kcal/mol)

isomer,relative enthalpy (kcal/mol)
C=C(/C=C/SC)CF,0.0
C=C(/C=C\SC)CF,1.6